## Tautomeric equilibria, calculated (isolated molecules, 298.15 K, ±1.7 kJ/mol)

| tautomer A | tautomer B | ΔH (A to B) (kJ/mol) | ΔG (A to B) (kJ/mol) |
| --- | --- | --- | --- |
| 2-cyanomethylpyridine, N#CCc1ccccn1 | N#CC=C1C=CC=CN1 | 46 | 47 |
| COC(=O)CC(N)CO | COC(O)=CC(N)CO | 95 | 98 |
| C=CC(C=O)CO | C=CC(=CO)CO | 11 | 13 |
| CC(=O)C(=O)CC(=O)O | CC(=O)C(O)=CC(=O)O | -12 | -6 |
| CC(=O)C(=O)CC(=O)O | C=C(O)C(O)=CC(=O)O | 26 | 34 |
| CC(=O)C(=O)CC(=O)O | C=C(O)C(=O)CC(=O)O | 26 | 30 |
| CC(=O)C(=O)CC(=O)O | C=C(O)C(=O)C=C(O)O | 43 | 52 |
| CC(C)(C)CCN=O | CC(C)(C)CC=NO | -68 | -67 |
| O=[N+]([O-])C1COO1 | [O-][N+](O)=C1COO1 | 72 | 70 |